Computed geometry (gas phase, Å, at the energy minimum):

**O/C(=C/c1cccs1)Cc1ccc(Cl)cc1, C13H11ClOS**

Rotational constants (GHz): 0.813, 0.200, 0.170

27
C13H11ClOS
H -0.0283 2.6659 -2.9056
C 2.9664 -3.2540 -0.4360
C 1.1978 -2.0156 0.7922
H 1.3960 -0.3092 -0.5108
H -0.9860 -1.2636 -0.6277
C -0.6704 1.1284 -1.5380
C -1.2662 3.2041 0.2040
H 3.6827 -3.9904 -0.7580
H -1.9107 1.6769 1.5566
C -1.4959 1.8867 0.5809
H -1.4958 4.0196 0.8737
S 1.9746 -3.5524 0.9262
H 0.3537 -1.9068 2.7944
C -0.4381 2.4418 -1.9320
C -0.9622 -0.9842 1.4670
C -0.7378 3.4706 -1.0520
H -1.4972 -0.8488 3.2960
H 3.2374 -1.6392 -1.8390
C 0.1753 -1.6338 1.7587
C 2.7137 -2.0272 -0.9791
H -2.5289 -0.7991 0.0909
H -0.4331 0.3221 -2.2205
C -1.4530 -0.6083 0.1054
C -1.1971 0.8318 -0.2826
Cl -0.4497 5.1112 -1.5273
C 1.7067 -1.3153 -0.2729
O -1.8540 -0.6112 2.4356

**O=P(O)(O)CC1CC1, C4H9O3P**

Rotational constants (GHz): 3.505, 1.068, 1.037

17
C4H9O3P
H 0.1239 -0.0513 -1.5231
C 1.6927 0.4256 0.6750
C 0.3313 0.9770 0.3577
H -0.2328 1.3726 1.1904
C -0.5042 0.3131 -0.7078
P -1.4213 -1.0713 -0.0465
H 2.0239 -0.4291 0.1038
O -2.1799 -1.5837 -1.3426
H 1.8068 1.7594 -1.0969
C 1.5596 1.7392 -0.0459
H -0.2639 -2.3872 1.1548
O -2.2567 -0.8096 1.1241
H -1.2297 1.0085 -1.1325
H -2.9339 -2.1379 -1.1210
H 2.0214 0.4431 1.7026
O -0.3337 -2.2102 0.2125
H 1.7965 2.6419 0.4954

**OC[C@@H](NO)[C@@H]1[C@@H](Cl)[C@@H]2CCc3ncc(Cl)cc3C[C@@H]21, C14H18Cl2N2O2**

Rotational constants (GHz): 0.438, 0.150, 0.118

38
C14H18Cl2N2O2
C 0.1843 -1.0804 2.6266
H 0.0216 -0.0005 2.6718
C -0.9703 -1.7618 1.8882
C 0.8909 0.1179 0.0560
C -2.0857 0.1615 0.4573
H -1.8690 -1.7269 2.5098
C -0.3379 -0.5926 -0.5084
H -1.3781 1.5365 -3.5238
C 3.0404 -1.1957 0.1499
O -2.1537 3.8485 -1.9261
Cl -3.8549 0.1050 0.6103
C -1.3428 -1.1758 0.5362
H -3.0889 2.1446 -1.8391
C 1.8353 -0.8311 0.7339
H -0.4007 2.2426 -0.7474
C -1.1436 1.7847 -1.4036
C 3.4517 -2.6030 2.0436
H 4.0769 -3.3054 2.5783
C 1.5023 -1.3906 1.9762
H -0.7170 -2.8172 1.7694
C -0.5631 1.7366 -2.8156
H 0.1430 0.9080 -2.8878
H 0.5882 0.8908 0.7660
H -2.1126 -0.1174 -1.6690
H -1.7336 0.8968 1.1780
H 1.4105 0.6295 -0.7564
H -2.3762 4.4780 -1.2373
C 3.8552 -2.0974 0.8177
H -0.0205 -1.3000 -1.2740
H -0.4351 3.6382 -3.0006
N 2.2965 -2.2559 2.6126
H -1.9606 -1.8999 0.0016
C -1.4777 0.3836 -0.9324
H 0.2291 -1.4482 3.6492
O 0.1542 2.8975 -3.1706
N -2.3653 2.5783 -1.2708
Cl 5.3631 -2.5916 0.1349
H 3.3444 -0.7871 -0.8046

**OC[C@@H](NO)[C@@H]1[C@@H](Cl)[C@@H]2CCc3ncc(Cl)cc3C[C@H]21, C14H18Cl2N2O2**

Rotational constants (GHz): 0.445, 0.150, 0.119

38
C14H18Cl2N2O2
H -0.7830 -0.4926 -0.1705
O -2.8572 3.5401 -2.1832
H 1.9366 0.0249 -1.4151
H -1.1260 2.9025 -2.8144
C 0.1057 -2.6142 3.5165
C 0.0698 0.3730 -2.3569
C 0.2252 -1.3533 2.9558
C -1.5128 2.0117 -1.0351
Cl 0.7744 1.0499 -3.8455
C 0.5637 -3.7121 2.8090
H 0.1975 -2.4799 -1.5119
C 0.1364 0.0950 -0.2741
H -1.8251 1.6183 1.0565
C 0.8462 0.1558 1.0653
Cl -0.6166 -2.8212 5.0718
H -2.7490 2.9823 0.4207
H -2.3138 1.3253 -1.3379
H 1.6971 -2.2419 -2.4071
C 1.1581 -1.9596 -1.5010
H -0.1412 -0.4866 3.4893
H 0.3753 0.8780 1.7326
H 2.3333 -3.4157 -0.4130
C 0.9598 -0.4690 -1.4422
H 1.8754 0.4912 0.9101
H -2.8793 4.4820 -2.0028
H 2.8666 -1.7520 -0.2187
N 1.1346 -3.5922 1.6116
H 0.6441 2.0392 -1.0985
C 0.8116 -1.2126 1.7033
C -1.7811 2.4761 0.3860
N -1.4913 3.1858 -1.9096
H -0.8421 -0.1473 -2.6460
O -0.7460 3.3177 0.8585
H 0.4705 -4.7095 3.2168
H -0.5958 3.9678 0.1644
C 1.2695 -2.3810 1.0563
C -0.1736 1.3191 -1.1626
C 1.9826 -2.3952 -0.2787

**OC[C@@H](NO)[C@@H]1[C@@H](Cl)[C@H]2CCc3ncc(Cl)cc3C[C@@H]21, C14H18Cl2N2O2**

Rotational constants (GHz): 0.439, 0.146, 0.123

38
C14H18Cl2N2O2
H -1.7784 2.2593 -0.9779
H 0.0742 -3.3900 0.9188
Cl -3.2314 -0.2672 -1.4895
N 0.3083 4.0016 1.1553
C -1.5028 -0.6395 -1.7368
H 0.4896 -3.8606 -2.3061
H 1.2563 2.3797 -1.3271
C 0.7777 0.2390 0.8392
H -1.6428 -1.9980 0.0323
C 0.4263 4.1531 2.4729
C 0.8305 1.8198 2.7675
H 1.0618 -4.9158 -0.3095
H 0.3786 0.3095 -1.8618
H 1.0270 0.9742 3.4125
C 0.2035 -2.3813 -0.9844
C 0.6964 3.0861 3.3118
H 1.5081 -2.3769 0.7368
H -1.9131 -4.3246 -1.6636
C -0.4873 -0.0659 0.0569
H 1.6547 0.1216 0.1947
C -0.8514 1.9951 -1.4893
C -0.9096 -1.4399 -0.5492
H 0.9761 -1.8354 -1.5353
H -0.9669 2.2695 -2.5396
N -0.3113 -3.3407 -1.9621
C 0.8508 -3.0728 0.2212
H -1.3444 0.2953 0.6305
O -1.0540 -4.3453 -1.2377
H 0.2654 3.8251 -1.1941
H 0.3049 5.1515 2.8708
H -1.4144 -1.0762 -2.7253
C 0.4444 2.7869 0.6075
C -0.5696 0.5229 -1.3547
C 0.3305 2.7801 -0.9003
C 0.7044 1.6442 1.3940
O 1.6532 -4.1719 -0.1713
H 0.9003 -0.4463 1.6790
Cl 0.8544 3.3340 5.0139

**O=S(=O)(CF)NCS, C2H6FNO2S2**

Rotational constants (GHz): 2.452, 0.952, 0.819

14
C2H6FNO2S2
H -0.9212 -2.2097 -1.0315
H -2.2337 -1.8745 0.1571
O -1.2577 0.6779 0.9066
H 0.4191 2.5664 1.0737
H 0.7311 0.5971 -1.6048
C 1.5239 0.6276 0.3433
S -0.9873 0.0478 -0.3444
S 1.6477 2.4220 0.5639
O -1.7156 0.3547 -1.5310
H 2.5218 0.2925 0.0732
N 0.6000 0.1878 -0.6899
F -0.3787 -2.1352 0.9110
C -1.1901 -1.7096 -0.1046
H 1.2408 0.1551 1.2774